## Calculated bond dissociation enthalpy by substituent (gas phase, 298.15 K, from a machine-learned potential, ±2 kJ/mol)

substituent    molecule              product                      bond dissociation enthalpy (kJ/mol)
H              NC(=O)CCC=O           N[C]=O + [CH2]CC=O           370.3
mercapto       NC(=O)CCC(=O)S        N[C]=O + [CH2]CC(=O)S        370.5
hydroxy        NC(=O)CCC(=O)O        N[C]=O + [CH2]CC(=O)O        370.6
silyl          NC(=O)CCC(=O)[SiH3]   N[C]=O + [CH2]CC(=O)[SiH3]   372.3
methyl         CC(=O)CCC(N)=O        [CH2]CC(C)=O + N[C]=O        373.1
acetamido      CC(=O)NC(=O)CCC(N)=O  [CH2]CC(=O)NC(C)=O + N[C]=O  374.2
amino          NC(=O)CCC(N)=O        N[C]=O + [CH2]CC(N)=O        376.5
dimethylamino  CN(C)C(=O)CCC(N)=O    [CH2]CC(=O)N(C)C + N[C]=O    378.9

substituent  molecule                              product                                      bond dissociation enthalpy (kJ/mol)
amino        COC(=O)CC(=O)Nc1cccc(N)c1             [CH2]C(=O)OC + Nc1cccc(N[C]=O)c1             353.3
tert-butyl   COC(=O)CC(=O)Nc1cccc(C(C)(C)C)c1      [CH2]C(=O)OC + CC(C)(C)c1cccc(N[C]=O)c1      353.5
methoxy      COC(=O)CC(=O)Nc1cccc(OC)c1            [CH2]C(=O)OC + COc1cccc(N[C]=O)c1            354.1
mercapto     COC(=O)CC(=O)Nc1cccc(S)c1             [CH2]C(=O)OC + O=[C]Nc1cccc(S)c1             355.8
formyl       COC(=O)CC(=O)Nc1cccc(C=O)c1           [CH2]C(=O)OC + O=[C]Nc1cccc(C=O)c1           356.3
fluoro       COC(=O)CC(=O)Nc1cccc(F)c1             [CH2]C(=O)OC + O=[C]Nc1cccc(F)c1             356.5
cyano        COC(=O)CC(=O)Nc1cccc(C#N)c1           [CH2]C(=O)OC + N#Cc1cccc(N[C]=O)c1           358.6
nitro        COC(=O)CC(=O)Nc1cccc([N+](=O)[O-])c1  [CH2]C(=O)OC + O=[C]Nc1cccc([N+](=O)[O-])c1  358.9

substituent      molecule                  product                           bond dissociation enthalpy (kJ/mol)
ethynyl          C#CC(O)C(=O)OCN(C)C       C#C[C](O)C(=O)OCN(C)C + [H]       316.5
carbamoyl        CN(C)COC(=O)C(O)C(N)=O    CN(C)COC(=O)[C](O)C(N)=O + [H]    326.7
hydroxy          CN(C)COC(=O)C(O)O         CN(C)COC(=O)[C](O)O + [H]         344.9
methoxy          COC(O)C(=O)OCN(C)C        CO[C](O)C(=O)OCN(C)C + [H]        358.5
hydroxymethyl    CN(C)COC(=O)C(O)CO        CN(C)COC(=O)[C](O)CO + [H]        361.8
trifluoromethyl  CN(C)COC(=O)C(O)C(F)(F)F  CN(C)COC(=O)[C](O)C(F)(F)F + [H]  369.2
bromo            CN(C)COC(=O)C(O)Br        CN(C)COC(=O)[C](O)Br + [H]        371.5
acetoxy          CC(=O)OC(O)C(=O)OCN(C)C   CC(=O)O[C](O)C(=O)OCN(C)C + [H]   387.7